Proton affinities of NCC(C(=O)NCC(F)(F)F)C(F)(F)F, computed (isolated molecules, 298.15 K, from a machine-learned potential, ±0.6 kcal/mol)

{"ion_formed": "[NH3+]CC(C(=O)NCC(F)(F)F)C(F)(F)F", "atom": "N", "proton_affinity_kcal_per_mol": 220.8}